## Bond dissociation enthalpy by substituent (computed, gas phase, 298.15 K, from a machine-learned potential, ±3 kJ/mol)

substituent: molecule, product, bond dissociation enthalpy (kJ/mol)
- vinyl: C=Cc1ccc2ccc(C(=O)O)cc2n1, C=Cc1ccc2ccc(C(=O)O)[c]c2n1 + [H], 485.3
- aminomethyl: NCc1ccc2ccc(C(=O)O)cc2n1, NCc1ccc2ccc(C(=O)O)[c]c2n1 + [H], 485.0
- trifluoromethyl: O=C(O)c1ccc2ccc(C(F)(F)F)nc2c1, O=C(O)c1[c]c2nc(C(F)(F)F)ccc2cc1 + [H], 487.4
- methyl: Cc1ccc2ccc(C(=O)O)cc2n1, Cc1ccc2ccc(C(=O)O)[c]c2n1 + [H], 485.3
- ethynyl: C#Cc1ccc2ccc(C(=O)O)cc2n1, C#Cc1ccc2ccc(C(=O)O)[c]c2n1 + [H], 486.5
- cyano: N#Cc1ccc2ccc(C(=O)O)cc2n1, N#Cc1ccc2ccc(C(=O)O)[c]c2n1 + [H], 487.9
- amino: Nc1ccc2ccc(C(=O)O)cc2n1, Nc1ccc2ccc(C(=O)O)[c]c2n1 + [H], 484.7
- ethyl: CCc1ccc2ccc(C(=O)O)cc2n1, CCc1ccc2ccc(C(=O)O)[c]c2n1 + [H], 485.3
- mercapto: O=C(O)c1ccc2ccc(S)nc2c1, O=C(O)c1[c]c2nc(S)ccc2cc1 + [H], 485.8
- bromo: O=C(O)c1ccc2ccc(Br)nc2c1, O=C(O)c1[c]c2nc(Br)ccc2cc1 + [H], 487.0
- carbamoyl: NC(=O)c1ccc2ccc(C(=O)O)cc2n1, NC(=O)c1ccc2ccc(C(=O)O)[c]c2n1 + [H], 485.1
- formyl: O=Cc1ccc2ccc(C(=O)O)cc2n1, O=Cc1ccc2ccc(C(=O)O)[c]c2n1 + [H], 486.4
- isopropyl: CC(C)c1ccc2ccc(C(=O)O)cc2n1, CC(C)c1ccc2ccc(C(=O)O)[c]c2n1 + [H], 485.1
- carboxy: O=C(O)c1ccc2ccc(C(=O)O)nc2c1, O=C(O)c1[c]c2nc(C(=O)O)ccc2cc1 + [H], 486.0
- methoxy: COc1ccc2ccc(C(=O)O)cc2n1, COc1ccc2ccc(C(=O)O)[c]c2n1 + [H], 484.8
- dimethylamino: CN(C)c1ccc2ccc(C(=O)O)cc2n1, CN(C)c1ccc2ccc(C(=O)O)[c]c2n1 + [H], 484.0
- tert-butyl: CC(C)(C)c1ccc2ccc(C(=O)O)cc2n1, CC(C)(C)c1ccc2ccc(C(=O)O)[c]c2n1 + [H], 485.0
- cyclopropyl: O=C(O)c1ccc2ccc(C3CC3)nc2c1, O=C(O)c1[c]c2nc(C3CC3)ccc2cc1 + [H], 484.9
- chloro: O=C(O)c1ccc2ccc(Cl)nc2c1, O=C(O)c1[c]c2nc(Cl)ccc2cc1 + [H], 486.9
- nitro: O=C(O)c1ccc2ccc([N+](=O)[O-])nc2c1, O=C(O)c1[c]c2nc([N+](=O)[O-])ccc2cc1 + [H], 488.4